Computed enthalpies of homolysis of C=CC1CC1c1ccc(N)cc1 (isolated molecules, 298.15 K, machine-learned potential, ±2 kJ/mol)

| bond | radicals formed | enthalpy of homolysis (kJ/mol) |
| --- | --- | --- |
| C-H | C=CC1CC1c1c[c]c(N)cc1 + hydrogen atom ([H]) | 473 |
| C-C | C=CC1[CH]C1 + Nc1cc[c]cc1 | 471 |
| C-H | C=CC1CC1c1[c]cc(N)cc1 + hydrogen atom ([H]) | 470 |
| C-H | [CH]=CC1CC1c1ccc(N)cc1 + hydrogen atom ([H]) | 467 |
| C-C | vinyl radical ([CH]=C) + Nc1ccc(C2[CH]C2)cc1 | 459 |
| C-H | C=CC1[CH]C1c1ccc(N)cc1 + hydrogen atom ([H]) | 452 |
| C-H | C=[C]C1CC1c1ccc(N)cc1 + hydrogen atom ([H]) | 450 |
| C-N | C=CC1CC1c1cc[c]cc1 + amino radical ([NH2]) | 435 |
| C-H | C=CC1C[C]1c1ccc(N)cc1 + hydrogen atom ([H]) | 401 |
| C-H | C=C[C]1CC1c1ccc(N)cc1 + hydrogen atom ([H]) | 398 |
| N-H | C=CC1CC1c1ccc([NH])cc1 + hydrogen atom ([H]) | 377 |